**Calculated conformers (gas phase, atoms numbered as in the SMILES, hydrogens last, ±0.004 eV)**

CCN(C)C(=O)CCN

conformer: shape, energy above the lowest (eV)
- 1: C1-C2-N3-C4 80°; C2-N3-C5-O6 -6°; N3-C5-C7-C8 -178°; C5-C7-C8-N9 67°; C7-C8-N9-H22 -73°; hydrogen bond N9-H···O6 2.29 Å, 0.000
- 2: C1-C2-N3-C4 87°; C2-N3-C5-O6 -2°; N3-C5-C7-C8 174°; C5-C7-C8-N9 -66°; C7-C8-N9-H22 73°, 0.002
- 3: C1-C2-N3-C4 79°; C2-N3-C5-O6 -6°; N3-C5-C7-C8 178°; C5-C7-C8-N9 -65°; C7-C8-N9-H22 -59°, 0.038
- 4: C1-C2-N3-C4 -80°; C2-N3-C5-O6 6°; N3-C5-C7-C8 178°; C5-C7-C8-N9 -65°; C7-C8-N9-H22 60°, 0.041
- 5: C1-C2-N3-C4 -76°; C2-N3-C5-O6 -173°; N3-C5-C7-C8 -176°; C5-C7-C8-N9 65°; C7-C8-N9-H22 58°, 0.043

C=CC(C=C)OC/C=C/CF

- 1: C1-C2-C3-C4 -121°; C2-C3-C4-C5 -118°; C2-C3-O6-C7 160°; C3-O6-C7-C8 -81°; O6-C7-C8-C9 -6°, 0.000
- 2: C1-C2-C3-C4 -119°; C2-C3-C4-C5 -116°; C2-C3-O6-C7 169°; C3-O6-C7-C8 -70°; O6-C7-C8-C9 123°, 0.011
- 3: C1-C2-C3-C4 -121°; C2-C3-C4-C5 -116°; C2-C3-O6-C7 167°; C3-O6-C7-C8 179°; O6-C7-C8-C9 -1°, 0.015
- 4: C1-C2-C3-C4 -18°; C2-C3-C4-C5 117°; C2-C3-O6-C7 -166°; C3-O6-C7-C8 180°; O6-C7-C8-C9 1°, 0.019
- 5: C1-C2-C3-C4 -120°; C2-C3-C4-C5 -116°; C2-C3-O6-C7 168°; C3-O6-C7-C8 -173°; O6-C7-C8-C9 -127°, 0.028

C=CC(C=C)OC/C=C\CF

- 1: C1-C2-C3-C4 -119°; C2-C3-C4-C5 -115°; C2-C3-O6-C7 168°; C3-O6-C7-C8 -72°; O6-C7-C8-C9 119°, 0.000
- 2: C1-C2-C3-C4 19°; C2-C3-C4-C5 -118°; C2-C3-O6-C7 166°; C3-O6-C7-C8 -72°; O6-C7-C8-C9 120°, 0.016
- 3: C1-C2-C3-C4 -119°; C2-C3-C4-C5 -116°; C2-C3-O6-C7 168°; C3-O6-C7-C8 -179°; O6-C7-C8-C9 -58°, 0.068
- 4: C1-C2-C3-C4 117°; C2-C3-C4-C5 -17°; C2-C3-O6-C7 70°; C3-O6-C7-C8 178°; O6-C7-C8-C9 8°, 0.082
- 5: C1-C2-C3-C4 20°; C2-C3-C4-C5 -117°; C2-C3-O6-C7 166°; C3-O6-C7-C8 -178°; O6-C7-C8-C9 -139°, 0.084

C[C@H]1CC[C@H]([C@@H](CO)B(O)O)c2c(Cl)n[nH]c21

- 1: C4-C5-C6-C7 -68°; C5-C6-C7-O8 -172°; C6-C7-O8-H30 70°; C5-C6-B9-O10 -158°; C6-B9-O10-H31 -1°; hydrogen bond O10-H···O8 1.92 Å, 0.000
- 2: C4-C5-C6-C7 47°; C5-C6-C7-O8 172°; C6-C7-O8-H30 69°; C5-C6-B9-O10 -67°; C6-B9-O10-H31 180°, 0.306
- 3: C4-C5-C6-C7 -71°; C5-C6-C7-O8 -170°; C6-C7-O8-H30 69°; C5-C6-B9-O10 -96°; C6-B9-O10-H31 -179°, 0.345
- 4: C4-C5-C6-C7 -54°; C5-C6-C7-O8 -59°; C6-C7-O8-H30 -165°; C5-C6-B9-O10 -154°; C6-B9-O10-H31 -177°, 0.444

C[C@H]1CC[C@@H]([C@H](CO)B(O)O)c2c(Cl)n[nH]c21

- 1: C4-C5-C6-C7 63°; C5-C6-C7-O8 170°; C6-C7-O8-H30 -176°; C5-C6-B9-O10 162°; C6-B9-O10-H31 1°; hydrogen bond O10-H···O8 1.91 Å, 0.000
- 2: C4-C5-C6-C7 -106°; C5-C6-C7-O8 -70°; C6-C7-O8-H30 176°; C5-C6-B9-O10 94°; C6-B9-O10-H31 -3°; hydrogen bond O10-H···O8 1.97 Å, 0.055
- 3: C4-C5-C6-C7 69°; C5-C6-C7-O8 174°; C6-C7-O8-H30 174°; C5-C6-B9-O10 -95°; C6-B9-O10-H31 -6°, 0.199
- 4: C4-C5-C6-C7 72°; C5-C6-C7-O8 -75°; C6-C7-O8-H30 -67°; C5-C6-B9-O10 138°; C6-B9-O10-H31 177°; hydrogen bond O8-H···O10 2.16 Å, 0.203
- 5: C4-C5-C6-C7 69°; C5-C6-C7-O8 -75°; C6-C7-O8-H30 -165°; C5-C6-B9-O10 170°; C6-B9-O10-H31 177°, 0.280

C=C[C@H](OC/C=C/S(C)(=O)=O)c1ccc(C)cc1

- 1: C1-C2-C3-O4 2°; C2-C3-O4-C5 173°; C3-O4-C5-C6 -174°; O4-C5-C6-C7 3°; C6-C7-S8-C9 114°, 0.000
- 2: C1-C2-C3-O4 6°; C2-C3-O4-C5 88°; C3-O4-C5-C6 83°; O4-C5-C6-C7 4°; C6-C7-S8-C9 -119°, 0.009
- 3: C1-C2-C3-O4 3°; C2-C3-O4-C5 179°; C3-O4-C5-C6 -61°; O4-C5-C6-C7 126°; C6-C7-S8-C9 -115°, 0.021
- 4: C1-C2-C3-O4 1°; C2-C3-O4-C5 169°; C3-O4-C5-C6 90°; O4-C5-C6-C7 -137°; C6-C7-S8-C9 -110°, 0.025
- 5: C1-C2-C3-O4 -124°; C2-C3-O4-C5 163°; C3-O4-C5-C6 -83°; O4-C5-C6-C7 -7°; C6-C7-S8-C9 -116°, 0.037